# Reaction energies (calculated, isolated molecules, 298.15 K, ±0.8 kcal/mol)

| reaction | type | ΔH (kcal/mol) |
| --- | --- | --- |
| O=c1cc(Oc2ccccc2)oc2ccccc12 + chlorine (ClCl) -> O=c1cc(Oc2ccccc2)oc2cc(Cl)ccc12 + hydrogen chloride (Cl) | chlorination of the aromatic ring | -27.6 |
| CCc1csc(C(F)(F)F)n1 + chlorine (ClCl) -> CC(Cl)c1csc(C(F)(F)F)n1 + hydrogen chloride (Cl) | chlorination of a saturated carbon | -29.4 |
| Cc1nnn(B(O)O)n1 + chlorine (ClCl) -> OB(O)n1nnc(CCl)n1 + hydrogen chloride (Cl) | chlorination of a saturated carbon | -29.9 |
| C=CC(OC(=O)CBr)c1ccc(F)cc1 + water (O) -> CC(O)C(OC(=O)CBr)c1ccc(F)cc1 | addition of water to the C=C bond | -15.1 |
| CSc1cccc(C(=O)NCC(C)C)c1 + hydrogen peroxide (OO) -> CC(C)CNC(=O)c1cccc(S(C)=O)c1 + water (O) | oxidation of the sulfur atom with hydrogen peroxide | -50.8 |
| CS(=O)(=O)c1cccc(C(=O)NCCO)c1 -> CS(=O)(=O)c1cccc(C(=O)NCC=O)c1 + hydrogen ([H][H]) | loss of hydrogen from the alcohol | 17.7 |